**Heats of reaction (computed, isolated molecules, 298.15 K, from a machine-learned potential, ±4 kJ/mol)**

| reaction | type | reaction enthalpy (kJ/mol) | ΔG (kJ/mol) |
| --- | --- | --- | --- |
| CCc1c[nH]c2cc(-c3ccccc3)ccc12 + nitric acid (O[N+](=O)[O-]) → CCc1c[nH]c2c([N+](=O)[O-])c(-c3ccccc3)ccc12 + water (O) | nitration of the aromatic ring with nitric acid | -120 | -112 |
| CCc1c[nH]c2cc(-c3ccccc3)ccc12 + methane (C) → ethane (CC) + Cc1c[nH]c2cc(-c3ccccc3)ccc12 | exchange of groups with methane | 10 | 6 |
| CCc1c[nH]c2cc(-c3ccccc3)ccc12 + nitric acid (O[N+](=O)[O-]) → CCc1c[nH]c2cc(-c3ccccc3)c([N+](=O)[O-])cc12 + water (O) | nitration of the aromatic ring with nitric acid | -115 | -109 |
| CCc1c[nH]c2cc(-c3ccccc3)ccc12 + chlorine (ClCl) → ClCCc1c[nH]c2cc(-c3ccccc3)ccc12 + hydrogen chloride (Cl) | chlorination of a saturated carbon | -123 | -120 |